## Calculated conformers of O=C1[C@@H](Br)CC[C@H]1c1ccc(F)cc1 (gas phase, atoms numbered as in the SMILES, hydrogens last, machine-learned potential, ±0.4 kJ/mol)

| conformer | shape | relative energy (kJ/mol) |
| --- | --- | --- |
| 1 | C6-C7-C8-C9 -113° | 0.0 |
| 2 | C6-C7-C8-C9 -72° | 9.2 |